# Reaction thermochemistry (computed, gas phase, 298.15 K, ±0.8 kcal/mol)

reaction: ΔH (kcal/mol), ΔG (kcal/mol)
Oc1cccc2ccc(S)cc12 + ClCl (chlorine) ⇌ Oc1cccc2ccc(S)c(Cl)c12 + Cl (hydrogen chloride): -25.0, -24.6
Sc1ccc2cccc(C3CC3)c2c1 + ClCl (chlorine) ⇌ Sc1ccc2ccc(Cl)c(C3CC3)c2c1 + Cl (hydrogen chloride): -28.0, -27.1
Sc1ccc2cccc(Cl)c2c1 + ClCl (chlorine) ⇌ Sc1ccc2c(Cl)ccc(Cl)c2c1 + Cl (hydrogen chloride): -28.4, -28.3
Sc1ccc2cccc(S)c2c1 + O[N+](=O)[O-] (nitric acid) ⇌ O=[N+]([O-])c1ccc2ccc(S)cc2c1S + O (water): -27.1, -25.4
Sc1ccc2ccccc2c1 + O[N+](=O)[O-] (nitric acid) ⇌ O=[N+]([O-])c1ccc2cc(S)ccc2c1 + O (water): -30.8, -29.3
Sc1cccc2ccc(-c3ccccc3)cc12 + O[N+](=O)[O-] (nitric acid) ⇌ O=[N+]([O-])c1ccc2ccc(-c3ccccc3)cc2c1S + O (water): -27.4, -25.5
c1cc(C2CC2)c2cc(C3CC3)ccc2c1 + [H][H] (hydrogen) ⇌ CCCc1ccc2cccc(C3CC3)c2c1: -35.6, -28.1
C#CCc1ccc([Si](C)(C)C)cc1 + O[N+](=O)[O-] (nitric acid) ⇌ C#CCc1ccc([Si](C)(C)C)cc1[N+](=O)[O-] + O (water): -29.4, -27.5